Proton affinities (computed, isolated molecules, 298.15 K, machine-learned potential, ±2 kJ/mol)

**CC(=S)CC(=O)O**

| ion formed | atom | proton affinity (kJ/mol) |
| --- | --- | --- |
| CC(=S)CC(O)=[OH+] | O | 846.8 |
| CC(=[SH+])CC(=O)O | S | 829.4 |

**C#CCC(=S)OCO**

| ion formed | atom | proton affinity (kJ/mol) |
| --- | --- | --- |
| C#CCC(=[SH+])OCO | S | 851.0 |
| C#CCC(=S)[OH+]CO | O | 751.8 |

**C#Cc1cccc(C=CCS(C)(=O)=O)c1**

| ion formed | atom | proton affinity (kJ/mol) |
| --- | --- | --- |
| C#Cc1cccc(C=CCS(C)(=O)=[OH+])c1 | O | 818.6 |

**O=C(O)C#[N+][O-]**

| ion formed | atom | proton affinity (kJ/mol) |
| --- | --- | --- |
| [O-][N+]#CC(O)=[OH+] | O | 738.8 |

**c1cc2c([nH]1)CNCC2**

| ion formed | atom | proton affinity (kJ/mol) |
| --- | --- | --- |
| c1cc2c([nH]1)C[NH2+]CC2 | N | 951.7 |

**CC(=O)c1cc(S(C)(=O)=O)n[nH]1**

| ion formed | atom | proton affinity (kJ/mol) |
| --- | --- | --- |
| CC(=O)c1cc(S(C)(=O)=O)[nH+][nH]1 | N | 850.0 |
| CC(=O)c1cc(S(C)(=O)=[OH+])n[nH]1 | O | 820.4 |
| CC(=[OH+])c1cc(S(C)(=O)=O)n[nH]1 | O | 802.2 |

**CCc1cc(S)nnn1**

| ion formed | atom | proton affinity (kJ/mol) |
| --- | --- | --- |
| CCc1cc(S)nn[nH+]1 | N | 907.1 |
| CCc1cc(S)n[nH+]n1 | N | 904.4 |
| CCc1cc(S)[nH+]nn1 | N | 888.3 |
| CCc1cc([SH2+])nnn1 | S | 724.8 |

**CCCC(=O)CC(C)C**

| ion formed | atom | proton affinity (kJ/mol) |
| --- | --- | --- |
| CCCC(=[OH+])CC(C)C | O | 842.9 |